**Computed geometry (isolated molecules, Å, at the energy minimum)**

29
C11H14NO2P
H -4.568 1.121 -0.393
P -2.619 0.469 -1.652
H -2.363 -1.843 -2.304
C 4.987 -0.371 1.571
C 3.586 -0.270 1.283
C 2.939 0.964 1.387
C 1.514 -1.298 0.625
H -0.561 2.181 -1.958
H -1.093 0.737 1.078
H 1.085 2.012 1.175
C 2.871 -1.404 0.899
C -2.979 -1.326 -1.572
C 1.585 1.057 1.109
H -1.082 -0.940 0.523
O -0.409 1.858 -1.064
H 0.957 -2.178 0.333
N 6.119 -0.452 1.804
O -0.147 -0.266 -1.969
H 3.377 -2.356 0.823
C -3.507 1.054 -0.156
C -0.610 0.034 0.401
H 3.501 1.838 1.683
C 0.853 -0.072 0.729
H -3.383 0.393 0.701
C -0.849 0.514 -1.033
H -4.026 -1.480 -1.833
H -2.802 -1.752 -0.584
H -3.158 2.053 0.102
H 0.781 -0.276 -1.707

Structure: CP(C)C(O)(O)Cc1ccc(C#N)cc1

28
C10H15O2P
H 2.698 3.407 -0.607
C 0.300 -0.532 0.081
O -1.729 -0.207 1.221
H 0.513 0.383 2.634
H -0.970 1.553 -0.485
C 1.612 2.208 2.369
C 0.996 0.709 0.572
H 0.720 -0.825 -0.882
H -1.774 -2.494 -3.203
C 2.224 3.066 1.459
H 2.698 3.974 1.803
H 0.451 -1.351 0.782
H -1.589 -0.739 -3.117
H 1.609 2.451 3.422
O -1.492 0.826 -0.848
C -1.367 -3.163 -0.221
H -1.860 -4.051 -0.615
C 1.611 1.576 -0.331
H -0.301 -3.231 -0.436
C 1.001 1.041 1.929
C 2.222 2.748 0.107
H 1.616 1.328 -1.385
C -1.206 -0.322 -0.089
H -2.674 -0.051 1.128
P -2.155 -1.682 -0.965
C -1.358 -1.676 -2.615
H -0.276 -1.802 -2.565
H -1.518 -3.145 0.858

Structure: CP(C)C(O)(O)Cc1ccccc1

25
C8H13O2PS
H 1.262 -0.786 -0.164
O -1.769 0.624 -0.086
H -2.248 -2.685 2.273
H 0.570 -2.850 0.713
C 0.544 -0.064 0.221
H -1.432 -0.531 -2.236
C -0.817 -0.352 -0.419
C -0.204 -3.102 -0.011
H 0.220 -3.087 -1.015
H -0.553 -4.114 0.191
S 0.844 2.594 1.073
C 1.615 1.791 -1.219
C 1.916 3.179 -1.163
H -2.529 -0.955 2.061
P -1.645 -1.967 0.052
H 1.659 4.771 0.336
H -0.886 -1.560 2.370
C 1.032 1.322 -0.074
H 0.464 -0.210 1.298
C -1.831 -1.765 1.865
O -0.580 -0.379 -1.813
H 2.381 3.731 -1.965
H -1.369 1.490 -0.239
H 1.807 1.158 -2.072
C 1.550 3.747 0.024

Structure: CP(C)C(O)(O)Cc1cccs1